Proton affinity by substituent, computed (isolated molecules, 298.15 K, ±0.6 kcal/mol)

substituent    molecule                      product                            proton affinity (kcal/mol)
bromo          FC(F)(F)c1cccc(NCBr)c1        FC(F)(F)c1cccc([NH2+]CBr)c1        201.0
chloro         FC(F)(F)c1cccc(NCCl)c1        FC(F)(F)c1cccc([NH2+]CCl)c1        201.4
mercapto       FC(F)(F)c1cccc(NCS)c1         FC(F)(F)c1cccc([NH2+]CS)c1         208.1
hydroxy        OCNc1cccc(C(F)(F)F)c1         OC[NH2+]c1cccc(C(F)(F)F)c1         208.3
carboxy        O=C(O)CNc1cccc(C(F)(F)F)c1    O=C(O)C[NH2+]c1cccc(C(F)(F)F)c1    209.6
ethyl          CCCNc1cccc(C(F)(F)F)c1        CCC[NH2+]c1cccc(C(F)(F)F)c1        215.1
carbamoyl      NC(=O)CNc1cccc(C(F)(F)F)c1    NC(=O)C[NH2+]c1cccc(C(F)(F)F)c1    215.1
dimethylamino  CN(C)CNc1cccc(C(F)(F)F)c1     CN(C)C[NH2+]c1cccc(C(F)(F)F)c1     215.5
cyclopropyl    FC(F)(F)c1cccc(NCC2CC2)c1     FC(F)(F)c1cccc([NH2+]CC2CC2)c1     216.2
phenyl         FC(F)(F)c1cccc(NCc2ccccc2)c1  FC(F)(F)c1cccc([NH2+]Cc2ccccc2)c1  216.9
tert-butyl     CC(C)(C)CNc1cccc(C(F)(F)F)c1  CC(C)(C)C[NH2+]c1cccc(C(F)(F)F)c1  217.6
aminomethyl    NCCNc1cccc(C(F)(F)F)c1        NCC[NH2+]c1cccc(C(F)(F)F)c1        221.1